Conformers, computed (isolated molecules, atoms numbered as in the SMILES, hydrogens last, machine-learned potential, ±0.004 eV)

O=CC/N=C/CC(=O)O

| conformer | shape | ΔE (eV) |
| --- | --- | --- |
| 1 | O1-C2-C3-N4 -150°; C2-C3-N4-C5 130°; N4-C5-C6-C7 -128°; C5-C6-C7-O8 -2°; C6-C7-O9-H16 180° | 0.000 |
| 2 | O1-C2-C3-N4 155°; C2-C3-N4-C5 -128°; N4-C5-C6-C7 -130°; C5-C6-C7-O8 -7°; C6-C7-O9-H16 180° | 0.005 |
| 3 | O1-C2-C3-N4 17°; C2-C3-N4-C5 -71°; N4-C5-C6-C7 7°; C5-C6-C7-O8 172°; C6-C7-O9-H16 4°; hydrogen bond O9-H···N4 1.74 Å | 0.010 |

O=CC/N=C\CC(=O)O

| conformer | shape | ΔE (eV) |
| --- | --- | --- |
| 1 | O1-C2-C3-N4 -23°; C2-C3-N4-C5 76°; N4-C5-C6-C7 -129°; C5-C6-C7-O8 -113°; C6-C7-O9-H16 1°; hydrogen bond O9-H···O1 1.83 Å | 0.000 |
| 2 | O1-C2-C3-N4 17°; C2-C3-N4-C5 -72°; N4-C5-C6-C7 -155°; C5-C6-C7-O8 -6°; C6-C7-O9-H16 179° | 0.000 |
| 3 | O1-C2-C3-N4 19°; C2-C3-N4-C5 -72°; N4-C5-C6-C7 -121°; C5-C6-C7-O8 113°; C6-C7-O9-H16 178° | 0.011 |
| 4 | O1-C2-C3-N4 -20°; C2-C3-N4-C5 70°; N4-C5-C6-C7 -121°; C5-C6-C7-O8 -33°; C6-C7-O9-H16 179° | 0.019 |
| 5 | O1-C2-C3-N4 17°; C2-C3-N4-C5 -70°; N4-C5-C6-C7 111°; C5-C6-C7-O8 -148°; C6-C7-O9-H16 180° | 0.026 |

CC(=O)C/C=C/[C@H](O)[Si](C)(C)C

| conformer | shape | ΔE (eV) |
| --- | --- | --- |
| 1 | C1-C2-C4-C5 179°; C2-C4-C5-C6 -112°; C5-C6-C7-O8 20°; C6-C7-O8-H21 53°; C6-C7-Si9-C10 -173° | 0.000 |
| 2 | C1-C2-C4-C5 -63°; C2-C4-C5-C6 -103°; C5-C6-C7-O8 15°; C6-C7-O8-H21 56°; C6-C7-Si9-C10 -177° | 0.004 |
| 3 | C1-C2-C4-C5 -177°; C2-C4-C5-C6 114°; C5-C6-C7-O8 -139°; C6-C7-O8-H21 56°; C6-C7-Si9-C10 -67° | 0.010 |
| 4 | C1-C2-C4-C5 174°; C2-C4-C5-C6 -125°; C5-C6-C7-O8 -125°; C6-C7-O8-H21 55°; C6-C7-Si9-C10 58° | 0.023 |
| 5 | C1-C2-C4-C5 88°; C2-C4-C5-C6 -115°; C5-C6-C7-O8 -129°; C6-C7-O8-H21 57°; C6-C7-Si9-C10 178° | 0.031 |

O=[N+]([O-])c1ccc([C@H]2O[C@H]2CO)cc1

| conformer | shape | ΔE (eV) |
| --- | --- | --- |
| 1 | O1-N2-C4-C5 -179°; C6-C7-C8-O9 -178°; O9-C10-C11-O12 -73°; C10-C11-O12-H21 59° | 0.000 |
| 2 | O1-N2-C4-C5 -178°; C6-C7-C8-O9 -177°; O9-C10-C11-O12 159°; C10-C11-O12-H21 -72° | 0.022 |
| 3 | O1-N2-C4-C5 -180°; C6-C7-C8-O9 -175°; O9-C10-C11-O12 164°; C10-C11-O12-H21 176° | 0.038 |
| 4 | O1-N2-C4-C5 0°; C6-C7-C8-O9 3°; O9-C10-C11-O12 -87°; C10-C11-O12-H21 177° | 0.064 |
| 5 | O1-N2-C4-C5 1°; C6-C7-C8-O9 -173°; O9-C10-C11-O12 50°; C10-C11-O12-H21 -170° | 0.167 |

O=[N+]([O-])c1ccc([C@H]2O[C@@H]2CO)cc1

| conformer | shape | ΔE (eV) |
| --- | --- | --- |
| 1 | O1-N2-C4-C5 -180°; C6-C7-C8-O9 164°; O9-C10-C11-O12 -41°; C10-C11-O12-H21 54° | 0.000 |
| 2 | O1-N2-C4-C5 0°; C6-C7-C8-O9 164°; O9-C10-C11-O12 74°; C10-C11-O12-H21 -60° | 0.048 |
| 3 | O1-N2-C4-C5 -180°; C6-C7-C8-O9 165°; O9-C10-C11-O12 -162°; C10-C11-O12-H21 -169° | 0.110 |
| 4 | O1-N2-C4-C5 1°; C6-C7-C8-O9 166°; O9-C10-C11-O12 -160°; C10-C11-O12-H21 -77° | 0.121 |
| 5 | O1-N2-C4-C5 0°; C6-C7-C8-O9 164°; O9-C10-C11-O12 86°; C10-C11-O12-H21 -179° | 0.127 |

CO[C@H]1CC[C@H](c2ccc(N)cc2)C1=O

| conformer | shape | ΔE (eV) |
| --- | --- | --- |
| 1 | C1-O2-C3-C4 163°; C5-C6-C7-C8 -2°; C9-C10-N11-H27 -27° | 0.000 |
| 2 | C1-O2-C3-C4 172°; C5-C6-C7-C8 172°; C9-C10-N11-H27 28° | 0.001 |
| 3 | C1-O2-C3-C4 163°; C5-C6-C7-C8 -175°; C9-C10-N11-H27 -155° | 0.003 |
| 4 | C1-O2-C3-C4 174°; C5-C6-C7-C8 -110°; C9-C10-N11-H27 26° | 0.039 |